Isomers (calculated, isolated molecules, 298.15 K)

C15H17F2N3O (±0.3 kcal/mol)

isomer	relative enthalpy (kcal/mol)
C[C@](CN)(C(F)F)[C@H]1C[C@]1(C#N)C(=O)Nc1ccccc1	0.0
C[C@](CN)(C(F)F)[C@H]1C[C@@]1(C#N)C(=O)Nc1ccccc1	2.5
C[C@](CN)(C(F)F)[C@@H]1C[C@@]1(C#N)C(=O)Nc1ccccc1	0.6
C[C@](CN)(C(F)F)[C@@H]1C[C@]1(C#N)C(=O)Nc1ccccc1	1.5

C11H11NO (±0.6 kcal/mol)

isomer	relative enthalpy (kcal/mol)
Nc1ccc(Cc2ccccc2)o1	9.8
Cc1ccc(-c2cc(C)on2)cc1	21.5
Cc1coc(Cc2ccccc2)n1	2.3
Cc1cc(Cc2ccccc2)no1	24.9
CCc1nc(-c2ccccc2)co1	0.3
C=Cc1cccc(C(N)=O)c1C=C	11.1
CCc1cc(-c2ccccc2)no1	24.5
CC(C)c1cccc(C#N)c1C=O	7.8
COc1cccc(C#N)c1C1CC1	33.4
Cc1nc(Cc2ccccc2)co1	1.2
NCc1ccc(-c2ccccc2)o1	10.0
CCc1coc(-c2ccccc2)n1	0.0

C8H12FN (±0.2 kcal/mol)

isomer	relative enthalpy (kcal/mol)
C#C[C@H]1CC[C@H](F)[C@H](N)C1	0.3
C#C[C@H]1CC[C@H](F)[C@@H](N)C1	0.0
C#C[C@H]1CC[C@@H](F)[C@H](N)C1	0.1
C#C[C@H]1CC[C@@H](F)[C@@H](N)C1	0.5

C10H10O (±0.5 kcal/mol)

isomer	relative enthalpy (kcal/mol)
OCC=C=Cc1ccccc1	24.9
C=C=Cc1ccc(OC)cc1	30.8
C=C/C=C/C=C/c1ccco1	28.6
C=CC(=O)Cc1ccccc1	0.0
CC=C=COc1ccccc1	34.9
C#CC/C=C/C=C/C=C/C=O	62.0
C(=Cc1ccco1)=CC1CC1	56.7
C=CCC=C=Cc1ccco1	51.4

C8H7N3O2S (±0.6 kcal/mol)

isomer	relative enthalpy (kcal/mol)
NS(=O)(=O)c1ccnc2cnccc12	0.0
O/N=C\[C@H](c1cnoc1)c1nccs1	69.3
CS(=O)(=O)c1ncc2c(n1)C[C@H]2C#N	44.0
CS(=O)(=O)c1cc2nccnc2cn1	9.4
CS(=O)(=O)c1ccc2nnccc2n1	28.1

C16H19N3O3 (±0.3 kcal/mol)

isomer	relative enthalpy (kcal/mol)
CO[C@]1(/C=C/c2cc(C=O)c[nH]2)c2nc(N)oc2CC[C@@H]1C	2.3
CO[C@]1(/C=C\c2cc(C=O)c[nH]2)c2nc(N)oc2CC[C@@H]1C	0.7
CO[C@]1(/C=C/c2cc(C=O)c[nH]2)c2nc(N)oc2CC[C@H]1C	2.2
CO[C@]1(/C=C\c2cc(C=O)c[nH]2)c2nc(N)oc2CC[C@H]1C	0.0

C16H28F3NO (±0.3 kcal/mol)

isomer	relative enthalpy (kcal/mol)
CC[C@H]1CCC[C@H]2[C@@H]1[C@@H](OC(F)(F)F)CCC[C@H]2N(C)C	3.4
CC[C@H]1CCC[C@H]2[C@@H]1[C@@H](OC(F)(F)F)CCC[C@@H]2N(C)C	0.0
CC[C@H]1CCC[C@H]2[C@@H]1[C@H](OC(F)(F)F)CCC[C@H]2N(C)C	1.8
CC[C@H]1CCC[C@H]2[C@H]1[C@@H](OC(F)(F)F)CCC[C@@H]2N(C)C	2.4

C7H9F2N (±0.2 kcal/mol)

isomer	relative enthalpy (kcal/mol)
C#CCN(C)/C=C/C(F)F	0.0
C#CCN(C)/C=C\C(F)F	4.4